Reaction enthalpies from bond strengths (calculated, gas phase, 298.15 K, bond dissociation enthalpies in kcal/mol, from a machine-learned potential, ±0.5 kcal/mol)

O=C(O)CC1CCC(=O)N1 + C (methane) -> COC(=O)CC1CCC(=O)N1 + [H][H] (hydrogen): ΔH 22.3 kcal/mol
  broken: O-H in O=C(O)CC1CCC(=O)N1 111.3, C-H in C (methane) 104.7
  formed: O-C in COC(=O)CC1CCC(=O)N1 89.6, H-H in [H][H] (hydrogen) 104.1